Bonds broken and formed (calculated, isolated molecules, 298.15 K, bond dissociation enthalpies in kJ/mol, ±2 kJ/mol)

CC(=O)NN1CC(F)CC1=O + ammonia, N → acetamide, CC(N)=O + NN1CC(F)CC1=O; broken C-N in CC(=O)NN1CC(F)CC1=O 316.7, N-H in ammonia, N 448.6; formed C-N in acetamide, CC(N)=O 410.2, N-H in NN1CC(F)CC1=O 346.1; ΔH 765.3 - 756.3 = 9.0 kJ/mol